Computed tautomers (isolated molecules, 298.15 K, ±1.5 kJ/mol)

tautomer A: tautomer B; ΔH (A to B) (kJ/mol); ΔG (A to B) (kJ/mol)
- [SiH3]C1=CCON1: [SiH3]C1=NOCC1; -66.2; -66.3
- CC(O)=CN1CCCO1: CC(=O)CN1CCCO1; -27.3; -28.4
- C=C(O)CN1CCCO1: CC(=O)CN1CCCO1; -43.9; -46.6
- C=C(O)ON1CCCO1: CC(=O)ON1CCCO1; -93.0; -93.7
- C=C(O)C1COO1: CC(=O)C1COO1; -38.2; -39.5
- CC(O)=C1COO1: CC(=O)C1COO1; -43.7; -42.5